## Computed heats of reaction (isolated molecules, 298.15 K, from a machine-learned potential, ±3 kJ/mol)

{"reaction": "CN(C)CC(=O)NCS + methane (C) = CCN(C)C + O=CNCS", "reaction_enthalpy_kj_per_mol": 49}
{"reaction": "CN(C)CC(=O)NCS + water (O) = CN(C)CC(=O)O + NCS", "reaction_enthalpy_kj_per_mol": 34}
{"reaction": "CN(C)CC(=O)NCS + chlorine (ClCl) = CN(CCl)CC(=O)NCS + hydrogen chloride (Cl)", "reaction_enthalpy_kj_per_mol": -136}
{"reaction": "CN(C)CC(=O)NCS + methane (C) = CC(=O)NCS + trimethylamine (CN(C)C)", "reaction_enthalpy_kj_per_mol": 25}
{"reaction": "CN(C)CNC(=O)CF + methane (C) = CCF + CN(C)CNC=O", "reaction_enthalpy_kj_per_mol": 32}
{"reaction": "CN(C)CNC(=O)CF + water (O) = CN(C)CN + O=C(O)CF", "reaction_enthalpy_kj_per_mol": 43}
{"reaction": "CN(C)CNC(=O)CF + chlorine (ClCl) = CN(CCl)CNC(=O)CF + hydrogen chloride (Cl)", "reaction_enthalpy_kj_per_mol": -145}
{"reaction": "CN(C)CNC(=O)CF + chlorine (ClCl) = CN(C)C(Cl)NC(=O)CF + hydrogen chloride (Cl)", "reaction_enthalpy_kj_per_mol": -136}
{"reaction": "CNC(=O)CB(O)O + chlorine (ClCl) = CNC(=O)C(Cl)B(O)O + hydrogen chloride (Cl)", "reaction_enthalpy_kj_per_mol": -109}
{"reaction": "CNC(=O)CB(O)O + methane (C) = CB(O)O + N-methylacetamide (CNC(C)=O)", "reaction_enthalpy_kj_per_mol": 33}
{"reaction": "CNC(=O)CB(O)O + chlorine (ClCl) = O=C(CB(O)O)NCCl + hydrogen chloride (Cl)", "reaction_enthalpy_kj_per_mol": -122}
{"reaction": "CNC(=O)CB(O)O + water (O) = methylamine (CN) + O=C(O)CB(O)O", "reaction_enthalpy_kj_per_mol": 33}
{"reaction": "CNC(=O)CC#N + chlorine (ClCl) = N#CCC(=O)NCCl + hydrogen chloride (Cl)", "reaction_enthalpy_kj_per_mol": -119}
{"reaction": "CNC(=O)CC#N + methane (C) = CCC#N + CNC=O", "reaction_enthalpy_kj_per_mol": 30}
{"reaction": "CNC(=O)CC#N + chlorine (ClCl) = CNC(=O)C(Cl)C#N + hydrogen chloride (Cl)", "reaction_enthalpy_kj_per_mol": -83}
{"reaction": "CNC(=O)CC#N + water (O) = methylamine (CN) + N#CCC(=O)O", "reaction_enthalpy_kj_per_mol": 44}
{"reaction": "CNC(=O)CC(=O)OO + hydrogen ([H][H]) = CNC(=O)CC(=O)O + water (O)", "reaction_enthalpy_kj_per_mol": -331}
{"reaction": "CNC(=O)CC(=O)OO + methane (C) = peracetic acid (CC(=O)OO) + N-methylacetamide (CNC(C)=O)", "reaction_enthalpy_kj_per_mol": 5}
{"reaction": "CNC(=O)CC(=O)OO + methane (C) = CCC(=O)OO + CNC=O", "reaction_enthalpy_kj_per_mol": 31}
{"reaction": "CNC(=O)CC(=O)OO + chlorine (ClCl) = CNC(=O)C(Cl)C(=O)OO + hydrogen chloride (Cl)", "reaction_enthalpy_kj_per_mol": -92}
{"reaction": "CNC(=O)CC(C)=O + methanol (CO) = CNC(=O)CC(C)(O)OC", "reaction_enthalpy_kj_per_mol": -49}
{"reaction": "CNC(=O)CC(C)=O + hydrogen cyanide (C#N) = CNC(=O)CC(C)(O)C#N", "reaction_enthalpy_kj_per_mol": -55}
{"reaction": "CNC(=O)CC(C)=O + methane (C) = ethane (CC) + CNC(=O)CC=O", "reaction_enthalpy_kj_per_mol": 44}
{"reaction": "CNC(=O)CC(C)=O + hydroxylamine (NO) = CNC(=O)CC(C)=NO + water (O)", "reaction_enthalpy_kj_per_mol": -48}